## Geometry of OCC[C@]1(Cl)CC[C@H]2C[C@@H](NCS)[C@H]2C1, C11H20ClNOS (calculated, gas phase, Å, at the energy minimum)

35
OCC[C@]1(Cl)CC[C@H]2C[C@@H](NCS)[C@H]2C1
C -0.882 -0.332 0.146
H 0.123 1.759 1.414
H 0.933 -1.340 -0.453
H 1.447 3.497 2.217
Cl 3.202 0.013 0.386
H 1.952 3.327 0.543
C 1.474 0.592 0.274
H -2.122 1.129 -0.879
S -3.200 -3.749 0.967
H -0.972 -2.927 1.360
H 0.763 -1.170 1.280
H -2.705 -1.313 -0.504
H -3.473 -2.519 1.413
H -0.219 2.084 -2.343
H -1.537 -3.258 -1.483
C 1.189 1.519 1.454
H -0.345 -0.858 -2.384
C -1.144 0.667 -1.020
C 1.957 2.833 1.521
H 1.354 0.967 2.381
H 2.027 2.072 -1.203
C -0.107 1.738 -1.313
O 3.276 2.710 2.015
C -1.302 -0.548 -1.961
H -0.292 2.606 -0.676
N -1.159 -2.751 -0.693
C 0.602 -0.657 0.330
H 1.590 0.505 -1.847
H -2.047 -0.488 -2.751
C -1.632 -1.386 -0.717
C 1.322 1.249 -1.095
H -1.345 -0.081 1.100
H 3.714 2.014 1.517
C -1.435 -3.453 0.528
H -1.007 -4.451 0.478

Rotational constants (GHz): 0.858, 0.231, 0.215